Conformers of COc1c(C)cnc2c1C[C@@H](NC(=O)c1ccnnn1)CC2, computed (gas phase, atoms numbered as in the SMILES, hydrogens last, machine-learned potential, ±0.1 kcal/mol)

| conformer | shape | relative energy (kcal/mol) |
| --- | --- | --- |
| 1 | C1-O2-C3-C4 79°; C10-C11-N12-C13 -159°; C11-N12-C13-O14 1°; N12-C13-C15-C16 -179° | 0.00 |
| 2 | C1-O2-C3-C4 -80°; C10-C11-N12-C13 -155°; C11-N12-C13-O14 2°; N12-C13-C15-C16 -178° | 0.09 |
| 3 | C1-O2-C3-C4 -97°; C10-C11-N12-C13 -158°; C11-N12-C13-O14 1°; N12-C13-C15-C16 -178° | 0.19 |
| 4 | C1-O2-C3-C4 89°; C10-C11-N12-C13 -85°; C11-N12-C13-O14 -1°; N12-C13-C15-C16 177° | 0.33 |